Bonds broken and formed (computed, isolated molecules, 298.15 K, bond dissociation enthalpies in kcal/mol, machine-learned potential, ±0.5 kcal/mol):

CCCOCN(C)C + F (hydrogen fluoride) -> CCF + COCN(C)C: ΔH 13.3 kcal/mol
  broken: C-C in CCCOCN(C)C 85.9, F-H in F (hydrogen fluoride) 136.3
  formed: C-F in CCF 113.1, C-H in COCN(C)C 95.8

O=Cc1ccc(F)cc1 + N (ammonia) -> NC(=O)c1ccc(F)cc1 + [H][H] (hydrogen): ΔH -3.8 kcal/mol
  broken: C-H in O=Cc1ccc(F)cc1 91.0, N-H in N (ammonia) 107.2
  formed: C-N in NC(=O)c1ccc(F)cc1 97.9, H-H in [H][H] (hydrogen) 104.1

COc1ccc(C2CCC2)cc1 ((4-methoxyphenyl)cyclobutane) + CCl (chloromethane) -> C (methane) + COc1ccc(C2CCC2Cl)cc1: ΔH -8.7 kcal/mol
  broken: H-C in COc1ccc(C2CCC2)cc1 ((4-methoxyphenyl)cyclobutane) 100.3, C-Cl in CCl (chloromethane) 83.6
  formed: H-C in C (methane) 104.7, C-Cl in COc1ccc(C2CCC2Cl)cc1 87.9

CC(=O)OC=CCCO + N (ammonia) -> CC(=O)ON + C=CCCO: ΔH 39.3 kcal/mol
  broken: O-C in CC(=O)OC=CCCO 100.4, N-H in N (ammonia) 107.2
  formed: O-N in CC(=O)ON 57.0, C-H in C=CCCO 111.3

Nc1cccc(C(=O)OCC(F)(F)F)c1 + C (methane) -> CN (methylamine) + O=C(OCC(F)(F)F)c1ccccc1: ΔH 12.3 kcal/mol
  broken: N-C in Nc1cccc(C(=O)OCC(F)(F)F)c1 105.0, C-H in C (methane) 104.7
  formed: N-C in CN (methylamine) 84.2, C-H in O=C(OCC(F)(F)F)c1ccccc1 113.2

CSc1cocc1OC(C)=O + CCl (chloromethane) -> C (methane) + CC(=O)Oc1cocc1SCCl: ΔH -3.0 kcal/mol
  broken: H-C in CSc1cocc1OC(C)=O 95.2, C-Cl in CCl (chloromethane) 83.6
  formed: H-C in C (methane) 104.7, C-Cl in CC(=O)Oc1cocc1SCCl 77.1